**Geometry (computed, isolated molecules, Å, at the energy minimum)**

**CC(C)CN(C)/C=C/C1CC1, C10H19N**

30
CC(C)CN(C)/C=C/C1CC1 C10H19N
C -1.0752 2.8489 -2.1192
C -0.6026 1.4616 -1.7038
C 0.7940 1.5185 -1.1003
C -1.6174 0.8521 -0.7334
N -1.3477 -0.5055 -0.3027
C -1.3324 -1.5149 -1.3307
C -0.5372 -0.7005 0.7957
C 0.1931 -1.7924 1.0808
C 0.9616 -1.9319 2.3419
C 1.6460 -0.7457 2.9595
C 2.4646 -1.8324 2.3161
H -0.3868 3.2971 -2.8346
H -2.0641 2.8152 -2.5767
H -1.1286 3.5094 -1.2511
H -0.5695 0.8292 -2.5966
H 1.4997 1.9576 -1.8058
H 0.7944 2.1367 -0.1993
H 1.1565 0.5293 -0.8247
H -2.6056 0.8687 -1.2020
H -1.6758 1.4784 0.1608
H -0.3520 -1.6103 -1.8152
H -1.5898 -2.4822 -0.9003
H -2.0732 -1.2645 -2.0876
H -0.5416 0.1302 1.4922
H 0.2187 -2.6303 0.3949
H 0.5743 -2.6547 3.0505
H 1.6602 -0.6697 4.0361
H 1.5833 0.1974 2.4371
H 2.9190 -1.6058 1.3628
H 3.0341 -2.4894 2.9557

Rotational constants (GHz): 1.870, 0.541, 0.468

**CC(C)CN(C)/C=C\C1CC1, C10H19N**

30
CC(C)CN(C)/C=C\C1CC1 C10H19N
C -0.3997 0.2898 2.3932
C -1.7050 0.6080 1.6787
C -2.6287 1.4389 2.5592
C -1.4569 1.3484 0.3618
N -0.6221 0.6516 -0.5919
C -1.1593 -0.5744 -1.1269
C 0.7296 0.9287 -0.6208
C 1.7791 0.1808 -1.0139
C 1.8342 -1.2434 -1.4192
C 2.2862 -1.6121 -2.8151
C 3.1846 -1.8681 -1.6397
H 0.1287 1.2111 2.6483
H 0.2644 -0.3091 1.7714
H -0.5890 -0.2544 3.3186
H -2.2118 -0.3333 1.4435
H -2.1572 2.3897 2.8161
H -2.8564 0.9188 3.4891
H -3.5708 1.6573 2.0553
H -2.4226 1.5562 -0.1111
H -0.9877 2.3113 0.5797
H -0.6392 -0.8295 -2.0468
H -1.0874 -1.4244 -0.4388
H -2.2146 -0.4191 -1.3561
H 0.9428 1.9424 -0.3016
H 2.7255 0.7080 -1.0347
H 1.0949 -1.9006 -0.9874
H 2.5407 -0.7950 -3.4730
H 1.8210 -2.4612 -3.2937
H 3.3318 -2.8902 -1.3260
H 4.0448 -1.2261 -1.5180

Rotational constants (GHz): 2.531, 0.477, 0.454

**CC(C)CN(C)/C=C/CCO, C9H19NO**

30
CC(C)CN(C)/C=C/CCO C9H19NO
C -0.0795 0.8120 -1.7993
C 1.0624 1.6316 -1.2146
C 1.0369 3.0635 -1.7330
C 1.0228 1.6504 0.3156
N 1.0159 0.3521 0.9606
C 2.1462 -0.5049 0.7103
C -0.1939 -0.2412 1.2415
C -0.4405 -1.5531 1.4152
C -1.8029 -2.0648 1.7764
C -2.4683 -2.7656 0.5976
O -2.6398 -1.8878 -0.5013
H -0.0086 -0.2347 -1.5038
H -1.0451 1.1937 -1.4601
H -0.0675 0.8549 -2.8882
H 2.0077 1.1730 -1.5216
H 1.8550 3.6526 -1.3174
H 0.0989 3.5514 -1.4605
H 1.1213 3.0875 -2.8187
H 1.8855 2.2132 0.6834
H 0.1269 2.1846 0.6416
H 3.0391 0.1074 0.6006
H 2.0255 -1.1139 -0.1950
H 2.2899 -1.1802 1.5536
H -1.0047 0.4679 1.3706
H 0.3460 -2.2835 1.2684
H -2.4394 -1.2351 2.0910
H -1.7452 -2.7670 2.6122
H -3.4631 -3.1137 0.8703
H -1.8734 -3.6374 0.3031
H -1.8080 -1.4128 -0.5986

Rotational constants (GHz): 1.667, 0.560, 0.464

**CC(C)CN(C)/C=C/Oc1ccccc1, C13H19NO**

34
CC(C)CN(C)/C=C/Oc1ccccc1 C13H19NO
C 4.6939 -1.3975 -0.0657
C 3.1759 -1.5236 -0.0335
C 2.6432 -1.3447 1.3815
C 2.5710 -0.5079 -1.0055
N 1.1254 -0.5261 -1.1367
C 0.5369 -1.7554 -1.6057
C 0.3832 0.2226 -0.2464
C -0.8694 -0.0295 0.1555
O -1.4555 0.8242 1.0760
C -2.6611 1.3715 0.7339
C -3.1758 1.3524 -0.5576
C -4.4104 1.9490 -0.8073
C -5.1232 2.5632 0.2125
C -4.5913 2.5817 1.5007
C -3.3675 1.9876 1.7659
H 5.0010 -0.4088 0.2812
H 5.0861 -1.5363 -1.0736
H 5.1608 -2.1372 0.5835
H 2.9077 -2.5258 -0.3823
H 3.1113 -2.0582 2.0599
H 2.8650 -0.3402 1.7489
H 1.5645 -1.4840 1.4312
H 2.8601 0.4989 -0.6933
H 2.9992 -0.6722 -1.9982
H 1.2027 -2.2160 -2.3326
H -0.4147 -1.5433 -2.0941
H 0.3499 -2.4729 -0.7956
H 0.8747 1.1079 0.1361
H -1.4655 -0.8814 -0.1406
H -2.6145 0.8952 -1.3589
H -4.8078 1.9341 -1.8126
H -6.0786 3.0248 0.0100
H -5.1349 3.0591 2.3039
H -2.9425 1.9889 2.7593

Rotational constants (GHz): 1.847, 0.211, 0.197

**CC(C)CN(C)/C=C\Oc1ccccc1, C13H19NO**

34
CC(C)CN(C)/C=C\Oc1ccccc1 C13H19NO
C -0.2796 0.2499 -2.3821
C 0.8046 0.1193 -1.3227
C 2.0689 -0.5085 -1.8925
C 1.1078 1.4878 -0.7185
N 1.9256 1.3943 0.4837
C 3.0589 2.2955 0.5478
C 1.3281 1.1025 1.6924
C 0.0725 0.7495 2.0091
O -0.9913 0.7289 1.1245
C -1.7148 -0.4311 1.0577
C -1.2497 -1.6503 1.5380
C -2.0438 -2.7859 1.3907
C -3.2828 -2.7115 0.7696
C -3.7342 -1.4831 0.2904
C -2.9575 -0.3436 0.4332
H -0.5020 -0.7163 -2.8342
H -1.2016 0.6420 -1.9525
H 0.0395 0.9258 -3.1792
H 0.4311 -0.5233 -0.5228
H 2.4349 0.0731 -2.7420
H 1.8788 -1.5238 -2.2404
H 2.8560 -0.5481 -1.1395
H 1.6701 2.0736 -1.4495
H 0.1786 2.0244 -0.5132
H 2.7609 3.3477 0.6289
H 3.6663 2.1765 -0.3477
H 3.6734 2.0463 1.4109
H 2.0078 1.1381 2.5342
H -0.1699 0.4888 3.0299
H -0.2771 -1.7127 2.0033
H -1.6795 -3.7342 1.7602
H -3.8904 -3.5973 0.6570
H -4.6973 -1.4119 -0.1950
H -3.2924 0.6178 0.0704

Rotational constants (GHz): 1.014, 0.373, 0.324

**CC(C)CN(C)/C=C/[Si](C)(C)C, C10H23NSi**

35
CC(C)CN(C)/C=C/[Si](C)(C)C C10H23NSi
C -2.6573 -0.4219 -0.1192
C -2.8742 1.0655 -0.3605
C -4.1285 1.5615 0.3467
C -1.6717 1.8890 0.1057
N -0.4130 1.5540 -0.5278
C -0.3083 1.7828 -1.9468
C 0.4019 0.6131 0.0456
C 1.3910 -0.0927 -0.5481
Si 2.4464 -1.2864 0.3783
C 1.8728 -1.3887 2.1576
C 4.2420 -0.7579 0.3422
C 2.3267 -2.9830 -0.4046
H -2.5181 -0.6182 0.9466
H -3.5205 -0.9967 -0.4541
H -1.7766 -0.7916 -0.6426
H -2.9971 1.2289 -1.4358
H -4.0390 1.4181 1.4255
H -4.2987 2.6225 0.1623
H -5.0090 1.0148 0.0109
H -1.8758 2.9493 -0.0690
H -1.5460 1.7576 1.1834
H 0.7234 2.0172 -2.2076
H -0.9358 2.6299 -2.2167
H -0.6181 0.9122 -2.5370
H 0.1980 0.4752 1.1026
H 1.5505 0.0447 -1.6140
H 0.8357 -1.7214 2.2269
H 1.9550 -0.4256 2.6637
H 2.4863 -2.1032 2.7090
H 4.6004 -0.6723 -0.6852
H 4.3735 0.2136 0.8203
H 4.8793 -1.4792 0.8571
H 1.3003 -3.3514 -0.3833
H 2.9576 -3.7060 0.1156
H 2.6468 -2.9539 -1.4477

Rotational constants (GHz): 1.422, 0.338, 0.316